Reaction thermochemistry (calculated, gas phase, 298.15 K, machine-learned potential, ±2 kJ/mol)

reaction	ΔH (kJ/mol)	ΔG (kJ/mol)
CC#CCC(N)N + hydrogen, [H][H] ⇌ CC=CCC(N)N	-158	-118
CC#CCC(N)N + chlorine, ClCl ⇌ CC#CC(Cl)C(N)N + hydrogen chloride, Cl	-119	-116
CC#CCC(N)N + chlorine, ClCl ⇌ CC#CCC(N)(N)Cl + hydrogen chloride, Cl	-151	-149
CC#CCC(N)N + methane, C ⇌ CC#CC + CC(N)N	14	9
CC#CCC(N)N + methane, C ⇌ propyne, C#CC + CCC(N)N	30	29
C=CC(O)N=C=O + hydrogen chloride, Cl ⇌ O=C=NC(O)CCCl	-69	-22
C=CC(O)N=C=O + water, O ⇌ CC(O)C(O)N=C=O	-68	-19
C=CC(O)N=C=O + hydrogen, [H][H] ⇌ CCC(O)N=C=O	-135	-98
C=CC(O)N=C=O + hydrogen bromide, Br ⇌ O=C=NC(O)CCBr	-77	-30
C=CC(O)N=C=O ⇌ C=CC(=O)N=C=O + hydrogen, [H][H]	29	-7
C=CC(O)N=C=O + hydrogen chloride, Cl ⇌ CC(Cl)C(O)N=C=O	-80	-34
C=CC(O)N=C=O + methane, C ⇌ propene, C=CC + O=C=NCO	29	19
C=CC(O)N=C=O + bromine, BrBr ⇌ O=C=NC(O)C(Br)CBr	-128	-78